Calculated positions (Å), relaxed molecules. Atoms in the order of the SMILES, hydrogens last

## CN(CC(N)=O)C(=O)CS

Positions:
C1 -1.671 -0.309 0.721
N2 -0.653 0.312 -0.112
C3 -0.197 1.630 0.303
C4 0.890 1.523 1.367
N5 2.099 1.163 0.879
O6 0.659 1.733 2.544
C7 0.004 -0.300 -1.121
O8 0.999 0.199 -1.648
C9 -0.499 -1.637 -1.610
S10 0.279 -2.997 -0.691
H11 -1.460 -0.068 1.761
H12 -1.644 -1.388 0.622
H13 -2.664 0.062 0.467
H14 0.174 2.157 -0.574
H15 -1.036 2.166 0.739
H16 2.173 0.876 -0.086
H17 2.831 0.960 1.534
H18 -1.572 -1.765 -1.489
H19 -0.246 -1.711 -2.662
H20 1.535 -2.610 -0.942

## CN(C)C1CCN([N+](=O)[O-])CC1

Positions:
C1 1.410 -1.550 -1.477
N2 1.084 -0.910 -0.211
C3 2.148 -1.182 0.744
C4 0.869 0.528 -0.378
C5 -0.274 0.817 -1.346
C6 -1.592 0.253 -0.844
N7 -1.867 0.784 0.493
N8 -3.135 0.483 0.965
O9 -3.313 0.553 2.171
O10 -3.991 0.218 0.136
C11 -0.811 0.640 1.498
C12 0.488 1.196 0.940
H13 2.264 -1.070 -1.981
H14 1.665 -2.591 -1.293
H15 0.558 -1.535 -2.152
H16 3.086 -0.663 0.485
H17 2.346 -2.252 0.760
H18 1.857 -0.887 1.748
H19 1.790 1.001 -0.764
H20 -0.081 0.422 -2.340
H21 -0.364 1.901 -1.448
H22 -1.556 -0.840 -0.811
H23 -2.407 0.552 -1.494
H24 -1.115 1.192 2.380
H25 -0.697 -0.413 1.769
H26 0.370 2.265 0.756
H27 1.266 1.090 1.694

## CP(C)CCN=[N+]=[N-]

Positions:
C1 -0.676 -0.401 1.588
P2 0.278 0.967 0.818
C3 -1.116 2.122 0.500
C4 0.475 0.341 -0.913
C5 1.648 -0.608 -1.103
N6 1.509 -1.868 -0.342
N7 0.512 -2.525 -0.645
N8 -0.379 -3.205 -0.830
H9 -1.493 -0.743 0.950
H10 -1.093 -0.043 2.529
H11 -0.015 -1.237 1.809
H12 -1.493 2.495 1.451
H13 -0.767 2.974 -0.081
H14 -1.933 1.635 -0.036
H15 0.647 1.219 -1.541
H16 -0.455 -0.121 -1.262
H17 2.566 -0.160 -0.733
H18 1.785 -0.842 -2.161

## Nc1ccc([C@@H]2C=C(F)C2)cc1

Positions:
N1 0.596 2.398 -3.051
C2 0.267 1.560 -1.981
C3 1.215 1.248 -1.005
C4 0.873 0.465 0.088
C5 -0.421 -0.033 0.244
C6 -0.784 -0.922 1.397
C7 -0.115 -0.653 2.741
C8 0.449 -1.859 2.738
F9 1.224 -2.501 3.604
C10 -0.085 -2.337 1.428
C11 -1.362 0.290 -0.729
C12 -1.031 1.074 -1.827
H13 1.572 2.384 -3.297
H14 0.015 2.274 -3.864
H15 2.225 1.628 -1.104
H16 1.625 0.239 0.834
H17 -1.868 -1.015 1.468
H18 -0.122 0.192 3.410
H19 -0.763 -3.189 1.470
H20 0.650 -2.476 0.638
H21 -2.376 -0.079 -0.631
H22 -1.784 1.315 -2.567

## CS(=O)(=O)/C=C/C(=O)CS(C)(=O)=O

Positions:
C1 -1.022 3.381 0.272
S2 0.325 2.815 1.258
O3 1.537 3.380 0.745
O4 -0.027 2.967 2.637
C5 0.333 1.083 0.922
C6 1.367 0.528 0.289
C7 1.449 -0.909 -0.052
O8 2.280 -1.303 -0.844
C9 0.475 -1.894 0.564
S10 -0.994 -2.113 -0.435
C11 -0.390 -2.850 -1.916
O12 -1.822 -3.059 0.247
O13 -1.499 -0.806 -0.747
H14 -0.785 3.221 -0.776
H15 -1.122 4.443 0.488
H16 -1.924 2.849 0.561
H17 -0.542 0.548 1.262
H18 2.191 1.142 -0.055
H19 0.093 -1.582 1.535
H20 0.954 -2.866 0.654
H21 -1.260 -2.954 -2.561
H22 0.353 -2.200 -2.369
H23 0.030 -3.823 -1.679

C5=C6 E: S2 and C7 on opposite sides

## CC(=O)O[C@@H]1O[C@H]1CCO

Positions:
C1 -3.162 1.288 -0.231
C2 -1.792 0.805 0.123
O3 -1.547 -0.150 0.820
O4 -0.842 1.570 -0.444
C5 0.483 1.182 -0.156
O6 1.363 1.445 -1.194
C7 1.072 0.061 -0.866
C8 2.165 -0.767 -0.268
C9 1.589 -1.896 0.578
O10 0.922 -1.418 1.726
H11 -3.274 2.326 0.073
H12 -3.292 1.245 -1.310
H13 -3.902 0.668 0.261
H14 0.793 1.464 0.843
H15 0.439 -0.417 -1.608
H16 2.796 -0.133 0.356
H17 2.787 -1.182 -1.064
H18 2.399 -2.531 0.932
H19 0.926 -2.521 -0.030
H20 0.076 -1.041 1.458